Isomers, calculated (gas phase, 298.15 K)

C8H14O3 (±0.009 eV):

isomer,ΔH relative to the lowest isomer listed (eV)
C=C(COC)CO/C=C\CO,0.000
C=C(COC)CO/C=C/CO,0.009

C7H13ClN2O (±0.02 eV):

isomer,ΔH relative to the lowest isomer listed (eV)
C=C(C)CNC(=O)[C@@H](N)CCl,0.000
NC[C@@]1(/C=N/O)CC[C@H](Cl)C1,1.533

C8H12O2S2 (±0.01 eV):

isomer,ΔH relative to the lowest isomer listed (eV)
CS/C=C/C=C/C=C/S(C)(=O)=O,0.000
CS/C=C/C=C/C=C\S(C)(=O)=O,0.021
CS/C=C/C=C\C=C\S(C)(=O)=O,0.067
CS/C=C/C=C\C=C/S(C)(=O)=O,0.180

C6H8O2 (±0.008 eV):

isomer,ΔH relative to the lowest isomer listed (eV)
C=C(O)/C=C\C(C)=O,0.000
C=C(O)/C=C/C(C)=O,0.040

C11H15N3O5 (±0.013 eV):

isomer,ΔH relative to the lowest isomer listed (eV)
COC(=O)[C@@H]1[C@H](O)CC[C@]1(OC)C(=O)n1cnnc1,0.000
COC(=O)[C@@H]1[C@@H](O)CC[C@@]1(OC)C(=O)n1cnnc1,0.061
COC(=O)[C@@H]1[C@H](O)CC[C@@]1(OC)C(=O)n1cnnc1,0.097
COC(=O)[C@@H]1[C@@H](O)CC[C@]1(OC)C(=O)n1cnnc1,0.111

C8H10OS2 (±0.02 eV):

isomer,ΔH relative to the lowest isomer listed (eV)
O=CC[C@@H](CS)c1cccs1,0.000
CSC/C(O)=C/c1cccs1,0.051
CCOC(=S)Cc1cccs1,0.090
SCSCOc1ccccc1,0.130
CS/C=C(\O)Cc1cccs1,0.146
C[S@@](=O)[C@@H](S)c1ccccc1,0.193
CSc1cccc([S@@](C)=O)c1,0.345
CSc1ccc([S@@](C)=O)cc1,0.371
CS/C=C\[C@@H](O)c1cccs1,0.550
COCCC(=S)c1cccs1,0.633
c1csc(CSC[C@@H]2CO2)c1,1.040
C=CCc1ccc([S@@](C)=O)s1,1.209